Deprotonation enthalpies, computed (isolated molecules, 298.15 K, machine-learned potential, ±2 kJ/mol):

CC(=O)C(=O)C=CCO:

{"ion_formed": "[CH2-]C(=O)C(=O)C=CCO", "atom": "C", "deprotonation_enthalpy_kj_per_mol": 1467.1}

CC(=O)C=CC(O)C(C)(C)C:

{"ion_formed": "[CH2-]C(=O)C=CC(O)C(C)(C)C", "atom": "C", "deprotonation_enthalpy_kj_per_mol": 1465.0}
{"ion_formed": "CC(=O)C=CC([O-])C(C)(C)C", "atom": "O", "deprotonation_enthalpy_kj_per_mol": 1502.5}

CC(=O)CC(=O)C=CC(O)Cl:

{"ion_formed": "[CH2-]C(=O)CC(=O)C=CC(O)Cl", "atom": "C", "deprotonation_enthalpy_kj_per_mol": 1460.8}